Calculated positions (Å) and forces (eV/Å, ±0.009), a distorted molecule. Atoms in the order of the SMILES, hydrogens last

## C[Si](C)(C)[C@@H]1C(=O)N[C@H]1C1CCC1

Energy above the relaxed shape: 4.810 eV

atom x y z Fx Fy Fz
C1 -3.003 0.643 0.409 -3.236 -1.327 1.118
Si2 -1.629 -0.063 1.402 -1.307 -1.054 1.882
C3 -1.626 -1.918 1.559 -0.014 0.140 1.409
C4 -1.637 0.576 3.133 -0.078 4.564 -0.442
C5 -0.130 0.315 0.540 5.466 2.797 1.700
C6 0.012 1.955 0.156 -2.403 0.497 -1.253
O7 -0.268 3.108 0.602 1.420 -4.406 -1.503
N8 0.216 1.461 -1.171 -0.379 1.908 -0.706
C9 0.214 -0.008 -0.915 -2.785 1.371 -1.023
C10 1.512 -0.732 -1.283 -1.855 3.851 0.848
C11 1.925 -0.672 -2.733 1.521 2.734 3.688
C12 3.317 -0.641 -2.229 5.497 2.185 1.551
C13 2.888 -0.096 -0.760 -4.517 4.927 -11.392
H14 -3.001 1.726 0.422 -0.017 0.135 -0.192
H15 -4.105 0.258 0.770 2.660 1.033 -0.538
H16 -2.959 0.233 -0.582 0.151 0.166 -0.794
H17 -2.539 -2.277 2.040 -0.095 -0.020 -0.239
H18 -1.569 -2.282 0.562 0.231 -0.967 -0.749
H19 -0.799 -2.281 2.230 -0.520 0.397 -0.993
H20 -0.824 0.309 3.776 0.512 -0.246 0.235
H21 -1.650 1.819 3.088 0.571 -2.883 -0.111
H22 -2.552 0.508 3.675 -0.851 -0.859 0.292
H23 0.851 0.260 1.209 -1.933 -0.694 -0.930
H24 -0.111 1.940 -2.058 0.823 -0.636 1.526
H25 -0.769 -0.462 -1.449 2.283 0.618 0.904
H26 1.228 -1.673 -0.979 0.645 -2.668 0.889
H27 1.680 0.268 -3.126 -0.653 0.889 -1.159
H28 1.736 -1.515 -3.166 -1.660 -4.280 -3.652
H29 4.161 0.137 -2.772 -2.263 -2.503 1.280
H30 3.794 -1.609 -1.929 -0.398 0.524 -1.286
H31 3.061 -0.494 0.032 3.464 -4.392 9.159
H32 2.879 1.051 -0.800 -0.282 -1.801 0.478

Bond to hydrogen, length, relaxed length, force on H away from its neighbour:
C1–H14 1.083 1.091 0.133
C1–H15 1.222 1.091 -2.884
C1–H16 1.073 1.092 0.676
C3–H17 1.093 1.090 -0.019
C3–H18 1.063 1.092 1.046
C3–H19 1.125 1.091 -1.102
C4–H20 1.070 1.090 0.591
C4–H21 1.244 1.091 -2.883
C4–H22 1.066 1.090 0.934
C5–H23 1.189 1.092 -2.087
N8–H24 1.060 1.006 -1.819
C9–H25 1.207 1.094 -2.491
C10–H26 1.029 1.094 2.525
C11–H27 1.048 1.092 1.385
C11–H28 0.966 1.088 5.695
C12–H29 1.270 1.088 -3.585
C12–H30 1.120 1.089 -0.967
C13–H31 0.903 1.087 10.631
C13–H32 1.148 1.090 -1.814